Electron affinities of radicals (calculated, isolated molecules, 298.15 K, ±2 kJ/mol)

{"radical": "CN(C=C[NH])CO", "anion": "CN(C=C[NH-])CO", "electron_affinity_kj_per_mol": 110}
{"radical": "CN(C=C[NH])Cc1ccc(C#N)cc1", "anion": "CN(C=C[NH-])Cc1ccc(C#N)cc1", "electron_affinity_kj_per_mol": 126}
{"radical": "CN(C=C[O])Cc1ccc([N+](=O)[O-])cc1", "anion": "CN(C=C[O-])Cc1ccc([N+](=O)[O-])cc1", "electron_affinity_kj_per_mol": 162}
{"radical": "CN(C=C[O])CCCO", "anion": "CN(C=C[O-])CCCO", "electron_affinity_kj_per_mol": 165}